## Bond strengths (computed, isolated molecules, 298.15 K, machine-learned potential, ±0.5 kcal/mol)

### C=CCNC=CP(C)C

bond	radicals formed	bond dissociation enthalpy (kcal/mol)
C-N	allyl radical, [CH2]C=C + CP(C)C=C[NH]	56.2
C-P	C=CCNC=C[P]C + methyl radical, [CH3]	68.2
C-H	C=C[CH]NC=CP(C)C + hydrogen atom, [H]	77.5
N-H	C=CC[N]C=CP(C)C + hydrogen atom, [H]	86.1
C-P	[CH]=CNCC=C + C[P]C	88.0
C-C	vinyl radical, [CH]=C + [CH2]NC=CP(C)C	91.6
C-H	[CH2]P(C)C=CNCC=C + hydrogen atom, [H]	97.7
C-N	C=CC[NH] + [CH]=CP(C)C	101.2
C-H	C=CCNC=[C]P(C)C + hydrogen atom, [H]	102.8
C-H	C=CCN[C]=CP(C)C + hydrogen atom, [H]	106.3
C-H	C=[C]CNC=CP(C)C + hydrogen atom, [H]	108.1
C-H	[CH]=CCNC=CP(C)C + hydrogen atom, [H]	111.4

### C=CCNC=CS(C)=O

bond	radicals formed	bond dissociation enthalpy (kcal/mol)
C-S	C=CCNC=C[S]=O + methyl radical, [CH3]	48.0
C-N	allyl radical, [CH2]C=C + CS(=O)C=C[NH]	60.9
C-S	[CH]=CNCC=C + C[S]=O	69.4
C-H	C=C[CH]NC=CS(C)=O + hydrogen atom, [H]	79.9
N-H	C=CC[N]C=CS(C)=O + hydrogen atom, [H]	89.7
C-C	vinyl radical, [CH]=C + [CH2]NC=CS(C)=O	90.9
C-H	[CH2]S(=O)C=CNCC=C + hydrogen atom, [H]	102.1
C-N	C=CC[NH] + [CH]=CS(C)=O	103.4
C-H	C=CCN[C]=CS(C)=O + hydrogen atom, [H]	104.1
C-H	C=[C]CNC=CS(C)=O + hydrogen atom, [H]	108.9
C-H	[CH]=CCNC=CS(C)=O + hydrogen atom, [H]	111.4
C-H	C=CCNC=[C]S(C)=O + hydrogen atom, [H]	113.0